Computed isomers (isolated molecules, 298.15 K):

**C7H12BOP (±1.9 kJ/mol)**

isomer	enthalpy above the lowest of these (kJ/mol)
CP(C)BCc1ccco1	37
CP(C)CBc1ccco1	0

**C6H4F2N2O (±2 kJ/mol)**

isomer	enthalpy above the lowest of these (kJ/mol)
N#CCc1cc(C(F)F)on1	127
O=Cc1ccnc(C(F)F)n1	0

**C6H10BrNO2 (±1.9 kJ/mol)**

isomer	enthalpy above the lowest of these (kJ/mol)
C=CC[C@H](Br)CC[N+](=O)[O-]	376
O=[N+]([O-])[C@H]1CCCC[C@@H]1Br	289
O=[N+]([O-])[C@H]1CCC[C@H](Br)C1	285
CO[C@H]1CCN(Br)C(=O)C1	177
CC(=O)O[C@H]1CCN(Br)C1	147
O=C(NCC1CC1)OCBr	121
CN(C)[C@H]1C[C@H](Br)OC1=O	109
CC(=O)CN(C)C(=O)CBr	77
CC(=O)CC(=O)N(C)CBr	59
CC(=O)NC[C@H](Br)CC=O	51
CC(=O)N[C@H](Br)CCC=O	44
O=C(O)[C@H]1CCCN[C@H]1Br	0

**C8H10F2O2 (±2 kJ/mol)**

isomer	enthalpy above the lowest of these (kJ/mol)
C=C[C@H](O/C=C\[C@@H]1CO1)C(F)F	199
C=CO[C@H](/C=C/[C@@H]1CO1)C(F)F	193
C=CO[C@H](/C=C/C(F)F)C(C)=O	78
O=C(/C=C/C(F)F)OCC1CC1	40
O=C(CC(F)F)C(=O)CC1CC1	33
C=C(C)COC(=O)/C=C/C(F)F	6
C=CCCC(=O)C(=O)CC(F)F	5
CC(=O)C[C@H](C=O)/C=C/C(F)F	0

**C8H14N2O2 (±2 kJ/mol)**

isomer	enthalpy above the lowest of these (kJ/mol)
C=C[C@H](N/C=C/N(C)C)C(=O)O	165
CC(=O)CN(C)/C=C\NC(C)=O	79
C=C[C@]1(C(N)=O)CCC[C@@H](O)N1	24
CC(C)(C)C[C@](O)(C#N)C(N)=O	0

**C10H18O (±0.9 kJ/mol)**

isomer	enthalpy above the lowest of these (kJ/mol)
CC(C)/C=C\OCC1CCC1	5
CC(C)/C=C/OCC1CCC1	0

**C6H8N2 (±1.5 kJ/mol)**

isomer	enthalpy above the lowest of these (kJ/mol)
C#CCC1=NNCC1	246
CC#CC1=NNCC1	227
C#C[C@H](C#N)CCN	187
C#C[C@H](CN)CC#N	172
C=C/C(CC#N)=N\C	112
CC[C@H](C#N)CC#N	13
N#CCCCCC#N	8
NCc1ccncc1	0

**C9H17NO2 (±0.9 kJ/mol)**

isomer	enthalpy above the lowest of these (kJ/mol)
C1CCO[C@H]2CNCO[C@H]2CC1	9
C1CCO[C@H]2CNCO[C@@H]2CC1	0